Conformers of O=C(O)C/C(=C/Br)C1CC1, calculated (gas phase, atoms numbered as in the SMILES, hydrogens last, machine-learned potential, ±0.004 eV)

{"conformer": "1", "shape": "O1-C2-O3-H11 -1°; O1-C2-C4-C5 -13°; C2-C4-C5-C6 109°; C4-C5-C8-C9 10°", "delta_e_ev": 0.000}
{"conformer": "2", "shape": "O1-C2-O3-H11 -1°; O1-C2-C4-C5 -9°; C2-C4-C5-C6 116°; C4-C5-C8-C9 -53°", "delta_e_ev": 0.011}
{"conformer": "3", "shape": "O1-C2-O3-H11 1°; O1-C2-C4-C5 12°; C2-C4-C5-C6 -119°; C4-C5-C8-C9 117°", "delta_e_ev": 0.012}
{"conformer": "4", "shape": "O1-C2-O3-H11 -1°; O1-C2-C4-C5 107°; C2-C4-C5-C6 -100°; C4-C5-C8-C9 58°", "delta_e_ev": 0.057}